Bond dissociation enthalpy by substituent (computed, gas phase, 298.15 K, machine-learned potential, ±0.02 eV):

substituent	molecule	product	bond dissociation enthalpy (eV)
fluoro	COC(N)C(=O)OCF	CO[C](N)C(=O)OCF + [H]	3.483
cyano	COC(N)C(=O)OCC#N	CO[C](N)C(=O)OCC#N + [H]	3.518
acetamido	COC(N)C(=O)OCNC(C)=O	CO[C](N)C(=O)OCNC(C)=O + [H]	3.530
methoxy	COCOC(=O)C(N)OC	COCOC(=O)[C](N)OC + [H]	3.544
methylthio	COC(N)C(=O)OCSC	CO[C](N)C(=O)OCSC + [H]	3.545
acetyl	COC(N)C(=O)OCC(C)=O	CO[C](N)C(=O)OCC(C)=O + [H]	3.569
carboxy	COC(N)C(=O)OCC(=O)O	CO[C](N)C(=O)OCC(=O)O + [H]	3.570
benzyl	COC(N)C(=O)OCCc1ccccc1	CO[C](N)C(=O)OCCc1ccccc1 + [H]	3.577

substituent	molecule	product	bond dissociation enthalpy (eV)
isopropyl	CC(C)c1cc2ccc(CO)cc2o1	CC(C)c1cc2ccc(CO)[c]c2o1 + [H]	4.984
phenyl	OCc1ccc2cc(-c3ccccc3)oc2c1	OCc1[c]c2oc(-c3ccccc3)cc2cc1 + [H]	4.988
methoxycarbonyl	COC(=O)c1cc2ccc(CO)cc2o1	COC(=O)c1cc2ccc(CO)[c]c2o1 + [H]	5.002
fluoro	OCc1ccc2cc(F)oc2c1	OCc1[c]c2oc(F)cc2cc1 + [H]	5.002
bromo	OCc1ccc2cc(Br)oc2c1	OCc1[c]c2oc(Br)cc2cc1 + [H]	5.003
carboxy	O=C(O)c1cc2ccc(CO)cc2o1	O=C(O)c1cc2ccc(CO)[c]c2o1 + [H]	5.006
trifluoromethyl	OCc1ccc2cc(C(F)(F)F)oc2c1	OCc1[c]c2oc(C(F)(F)F)cc2cc1 + [H]	5.009
nitro	O=[N+]([O-])c1cc2ccc(CO)cc2o1	O=[N+]([O-])c1cc2ccc(CO)[c]c2o1 + [H]	5.022

substituent	molecule	product	bond dissociation enthalpy (eV)
carbamoyl	NC(=O)c1cccc(OCBr)c1	NC(=O)c1[c]c(OCBr)ccc1 + [H]	4.806
dimethylamino	CN(C)c1cccc(OCBr)c1	CN(C)c1[c]c(OCBr)ccc1 + [H]	4.818
tert-butyl	CC(C)(C)c1cccc(OCBr)c1	CC(C)(C)c1[c]c(OCBr)ccc1 + [H]	4.824
ethyl	CCc1cccc(OCBr)c1	CCc1[c]c(OCBr)ccc1 + [H]	4.885
acetoxy	CC(=O)Oc1cccc(OCBr)c1	CC(=O)Oc1[c]c(OCBr)ccc1 + [H]	4.899
hydroxy	Oc1cccc(OCBr)c1	Oc1[c]c(OCBr)ccc1 + [H]	4.933
methoxycarbonyl	COC(=O)c1cccc(OCBr)c1	COC(=O)c1[c]c(OCBr)ccc1 + [H]	4.935
cyano	N#Cc1cccc(OCBr)c1	N#Cc1[c]c(OCBr)ccc1 + [H]	4.973